**Calculated interaction energies (gas phase, molecules kept rigid in the shapes that they have in contact, zero with the same shapes far apart, ±0.004 eV)**

C=CC(=O)CC and CNC(C)=O (N-methylacetamide), O···H

distance (Å): energy (eV)
1.61: -0.140
1.81: -0.280
2.01: -0.310
2.21: -0.293
2.41: -0.260
2.71: -0.206
3.01: -0.160
3.51: -0.105
4.01: -0.071
5.01: -0.037
6.01: -0.022
8.01: -0.010

CS(=O)(=O)C[SiH3] and CBr (bromomethane), S···Br

3.83: -0.146
4.03: -0.248
4.23: -0.272
4.43: -0.258
4.63: -0.229
4.93: -0.181
5.23: -0.139
5.73: -0.089
6.23: -0.059
7.23: -0.028
8.23: -0.015
10.23: -0.006

CCC/C=C/F and c1cc[nH]c1 (pyrrole), C···C

3.02: -0.118
3.22: -0.190
3.42: -0.207
3.62: -0.198
3.82: -0.177
4.12: -0.142
4.42: -0.111
4.92: -0.073
5.42: -0.048
6.42: -0.023
7.42: -0.013
9.42: -0.005